Conformers of COCCC(=O)/N=C/CC(C)=O (calculated, isolated molecules, atoms numbered as in the SMILES, hydrogens last, from a machine-learned potential, ±0.4 kJ/mol):

| conformer | shape | relative energy (kJ/mol) |
| --- | --- | --- |
| 1 | C1-O2-C3-C4 -179°; O2-C3-C4-C5 61°; C3-C4-C5-O6 81°; C4-C5-N7-C8 117°; N7-C8-C9-C10 109° | 0.0 |
| 2 | C1-O2-C3-C4 -180°; O2-C3-C4-C5 -180°; C3-C4-C5-O6 -6°; C4-C5-N7-C8 -129°; N7-C8-C9-C10 -122° | 2.4 |
| 3 | C1-O2-C3-C4 173°; O2-C3-C4-C5 -68°; C3-C4-C5-O6 -36°; C4-C5-N7-C8 -125°; N7-C8-C9-C10 -127° | 2.5 |
| 4 | C1-O2-C3-C4 174°; O2-C3-C4-C5 -66°; C3-C4-C5-O6 -45°; C4-C5-N7-C8 -120°; N7-C8-C9-C10 111° | 2.6 |
| 5 | C1-O2-C3-C4 173°; O2-C3-C4-C5 -68°; C3-C4-C5-O6 -35°; C4-C5-N7-C8 -125°; N7-C8-C9-C10 1° | 3.0 |